Vibrations, calculated (isolated molecules, harmonic):

C[C@@H](O)[C@@H](O)CS(C)(=O)=O, C5H12O4S

Vibrational wavenumbers, cm⁻¹: 43, 74, 100, 145, 198, 209, 227, 264, 279, 309, 358, 374, 437, 477, 495, 521, 540, 560, 633, 769, 792, 851, 877, 946, 971, 983, 1008, 1054, 1092, 1127, 1165, 1180, 1198, 1257, 1292, 1300, 1354, 1362, 1363, 1403, 1408, 1436, 1454, 1460, 1462, 1465, 1493, 1516, 3015, 3025, 3050, 3062, 3078, 3129, 3139, 3149, 3168, 3177, 3738, 3800
Zero-point energy: 114.1 kcal/mol
Entropy at 298.15 K (vibrations below 60 cm^-1 counted as 60): 440.2 J/(mol K)
Rotational constants (GHz): 2.108, 0.673, 0.623

C[C@@H](O)[C@H](O)CS(C)(=O)=O, C5H12O4S

Vibrational wavenumbers, cm⁻¹: 47, 72, 97, 144, 201, 215, 239, 245, 291, 295, 342, 366, 415, 454, 480, 527, 546, 553, 678, 756, 788, 857, 876, 945, 972, 983, 1019, 1039, 1088, 1115, 1155, 1183, 1201, 1245, 1265, 1342, 1352, 1355, 1363, 1392, 1414, 1431, 1438, 1460, 1462, 1465, 1500, 1507, 3019, 3046, 3063, 3067, 3074, 3126, 3142, 3144, 3169, 3178, 3739, 3798
Zero-point energy: 114.0 kcal/mol
Entropy at 298.15 K (vibrations below 60 cm^-1 counted as 60): 441.4 J/(mol K)
Rotational constants (GHz): 2.443, 0.612, 0.597

COC(=O)[C@@H]1C(=O)NC(=O)[C@H]1NC(C)=O, C8H10N2O5

Vibrational wavenumbers, cm⁻¹: 34, 41, 52, 77, 96, 99, 114, 149, 152, 190, 221, 269, 306, 323, 369, 424, 428, 462, 528, 598, 617, 628, 639, 652, 690, 699, 779, 801, 868, 941, 958, 989, 1025, 1033, 1061, 1107, 1164, 1185, 1196, 1205, 1225, 1255, 1280, 1287, 1350, 1369, 1381, 1406, 1420, 1479, 1481, 1495, 1498, 1506, 1544, 1749, 1788, 1813, 1856, 3059, 3071, 3086, 3118, 3139, 3156, 3162, 3189, 3626, 3663
Zero-point energy: 119.5 kcal/mol
Entropy at 298.15 K (vibrations below 60 cm^-1 counted as 60): 518.7 J/(mol K)
Rotational constants (GHz): 0.905, 0.443, 0.363

COCCO[P@@](=O)(O)OC, C4H11O5P

Vibrational wavenumbers, cm⁻¹: 36, 74, 89, 112, 121, 141, 196, 230, 232, 296, 317, 372, 374, 469, 472, 531, 548, 609, 765, 846, 862, 944, 957, 1056, 1110, 1130, 1137, 1170, 1190, 1193, 1218, 1221, 1240, 1280, 1325, 1343, 1408, 1439, 1484, 1486, 1502, 1506, 1509, 1510, 1518, 1522, 3002, 3016, 3047, 3060, 3071, 3082, 3128, 3144, 3152, 3171, 3587
Zero-point energy: 106.6 kcal/mol
Entropy at 298.15 K (vibrations below 60 cm^-1 counted as 60): 452.4 J/(mol K)
Rotational constants (GHz): 1.990, 0.725, 0.694

C#C[C@@H]1CC[C@@](N)(F)[C@@H]2[C@@H]1[C@H](S)C[C@@H](C(F)(F)F)CN2C, C14H20F4N2S

Vibrational wavenumbers, cm⁻¹: 42, 50, 61, 84, 103, 113, 143, 160, 176, 187, 205, 208, 220, 228, 243, 264, 278, 298, 314, 330, 367, 384, 394, 400, 420, 436, 467, 480, 492, 508, 558, 569, 574, 588, 598, 629, 648, 658, 689, 714, 745, 778, 816, 829, 838, 858, 881, 899, 918, 924, 950, 971, 978, 1015, 1055, 1063, 1086, 1086, 1101, 1111, 1141, 1145, 1152, 1165, 1179, 1199, 1212, 1218, 1246, 1248, 1274, 1283, 1292, 1302, 1316, 1319, 1333, 1357, 1368, 1372, 1376, 1390, 1395, 1396, 1407, 1416, 1431, 1441, 1463, 1485, 1494, 1496, 1504, 1511, 1537, 1631, 2164, 2692, 3005, 3035, 3038, 3041, 3048, 3053, 3063, 3063, 3067, 3073, 3081, 3087, 3098, 3103, 3115, 3165, 3458, 3518, 3621
Zero-point energy: 209.1 kcal/mol
Entropy at 298.15 K (vibrations below 60 cm^-1 counted as 60): 604.1 J/(mol K)
Rotational constants (GHz): 0.428, 0.205, 0.190